## Computed vibrations of C=C(CO/C=C\F)OC(F)(F)F, C6H6F4O2 (gas phase, harmonic)

Frequencies (harmonic, cm-1): 18, 32, 43, 95, 121, 153, 183, 278, 309, 388, 417, 422, 478, 518, 543, 621, 637, 705, 734, 750, 780, 855, 875, 884, 922, 979, 1012, 1065, 1123, 1190, 1224, 1253, 1271, 1276, 1306, 1330, 1404, 1431, 1450, 1502, 1728, 1757, 3029, 3110, 3192, 3194, 3254, 3293
Zero-point energy: 3.294 eV
Entropy at 298.15 K (vibrations below 60 cm^-1 counted as 60): 453.9 J/(mol K)
Rotational constants (GHz): 2.730, 0.346, 0.338